Reaction enthalpies from bond strengths (computed, isolated molecules, 298.15 K, bond dissociation enthalpies in kcal/mol, ±0.5 kcal/mol)

O=CCc1ccccc1 + CCl → Cc1ccc(CC=O)cc1 + Cl: ΔH -10.0 kcal/mol
  broken: C-H in O=CCc1ccccc1 113.0, C-Cl in CCl 83.6
  formed: C-C in Cc1ccc(CC=O)cc1 103.6, H-Cl in Cl 103.0

OC(S)c1ccccc1 + C → CSC(O)c1ccccc1 + [H][H]: ΔH 12.8 kcal/mol
  broken: S-H in OC(S)c1ccccc1 87.7, C-H in C 104.7
  formed: S-C in CSC(O)c1ccccc1 75.5, H-H in [H][H] 104.1